Computed conformers of CC(C)[C@H]1C[C@H]2CNC[C@@H](OC(=O)c3cnncn3)[C@@H]2O1 (gas phase, atoms numbered as in the SMILES, hydrogens last, from a machine-learned potential, ±0.004 eV)

conformer	shape	relative energy (eV)
1	C1-C2-C4-C5 -177°; C9-C10-O11-C12 -86°; C10-O11-C12-O13 0°; O11-C12-C14-C15 177°; C5 on C6 equatorial; O11 on C10 equatorial; O21 on C20 equatorial	0.000
2	C1-C2-C4-C5 -64°; C9-C10-O11-C12 -87°; C10-O11-C12-O13 0°; O11-C12-C14-C15 173°; C5 on C6 equatorial; O11 on C10 equatorial; O21 on C20 equatorial	0.021
3	C1-C2-C4-C5 60°; C9-C10-O11-C12 -138°; C10-O11-C12-O13 5°; O11-C12-C14-C15 173°; C5 on C6 equatorial; O11 on C10 equatorial; O21 on C20 equatorial	0.023
4	C1-C2-C4-C5 -63°; C9-C10-O11-C12 -87°; C10-O11-C12-O13 0°; O11-C12-C14-C15 172°; C5 on C6 equatorial; O11 on C10 equatorial; O21 on C20 equatorial	0.026
5	C1-C2-C4-C5 60°; C9-C10-O11-C12 -84°; C10-O11-C12-O13 2°; O11-C12-C14-C15 13°; C5 on C6 equatorial; O11 on C10 equatorial; O21 on C20 equatorial	0.027